# Computed geometry and vibrations (gas phase, Å, at the energy minimum)

## C=C[C@H]1CCCC[C@@H]([C@H](C)CN)CC1, C13H25N

Vibrational wavenumbers, cm⁻¹: 48, 66, 86, 98, 101, 139, 152, 208, 228, 232, 238, 260, 273, 299, 306, 327, 347, 409, 436, 453, 478, 496, 543, 627, 677, 737, 776, 814, 826, 850, 873, 880, 927, 931, 949, 953, 973, 985, 1001, 1017, 1022, 1032, 1060, 1076, 1104, 1116, 1126, 1128, 1144, 1151, 1178, 1181, 1226, 1250, 1253, 1268, 1280, 1294, 1307, 1317, 1323, 1337, 1342, 1360, 1363, 1370, 1380, 1392, 1397, 1400, 1410, 1411, 1421, 1431, 1461, 1482, 1489, 1493, 1496, 1500, 1502, 1517, 1519, 1529, 1658, 1690, 2969, 2980, 2998, 3009, 3013, 3018, 3023, 3036, 3038, 3038, 3043, 3049, 3059, 3061, 3068, 3072, 3080, 3100, 3106, 3125, 3131, 3140, 3231, 3502, 3589
Zero-point energy: 228.3 kcal/mol
Entropy at 298.15 K (vibrations below 60 cm^-1 counted as 60): 518.2 J/(mol K)
Rotational constants (GHz): 1.040, 0.358, 0.319

39
C13H25N
H 1.740 -2.579 0.424
H 0.370 0.637 -1.865
H -2.580 0.925 -1.171
H 0.695 3.700 0.215
H 1.939 -0.054 1.528
H -1.220 3.180 -1.341
H -0.477 2.595 0.861
C -0.567 1.200 -1.870
H -1.770 -0.540 -1.678
C -1.336 0.025 0.340
C 1.426 1.684 0.411
H 0.613 0.305 -4.203
H 2.204 2.200 0.977
C -0.989 1.335 -3.305
H 1.960 -4.479 1.992
H -1.484 -1.106 2.849
H 0.531 -4.506 1.225
C -0.314 0.847 -4.344
H 0.183 -1.052 3.425
C -0.531 -1.635 2.841
H 0.399 3.085 -1.994
N 1.080 -3.991 1.901
H 0.498 -0.846 -0.371
H -1.916 1.876 -3.480
C 1.296 -2.624 1.428
H -0.747 -2.489 0.898
H 0.566 0.820 2.169
H -1.511 0.880 0.991
C -0.294 2.597 -1.304
H -0.662 -2.592 3.341
H 1.903 1.361 -0.518
H -0.665 0.976 -5.358
C 0.070 -0.554 0.595
H -2.083 -0.718 0.630
C -0.021 -1.852 1.421
C -1.627 0.389 -1.119
C 1.020 0.462 1.240
C 0.303 2.687 0.106
H 2.001 -2.150 2.113

## CN(C)[C@H](NC(=O)Sc1ccn(CO)c1)C1CCC1, C13H21N3O2S

Vibrational wavenumbers, cm⁻¹: 10, 14, 33, 40, 59, 68, 70, 82, 101, 103, 134, 170, 215, 230, 242, 255, 273, 281, 304, 317, 348, 381, 392, 428, 434, 448, 480, 492, 534, 620, 632, 648, 659, 686, 703, 738, 779, 788, 806, 859, 861, 887, 916, 937, 958, 969, 991, 996, 1016, 1034, 1058, 1072, 1076, 1086, 1098, 1117, 1127, 1144, 1179, 1180, 1197, 1205, 1213, 1221, 1250, 1257, 1263, 1265, 1278, 1292, 1315, 1323, 1345, 1378, 1396, 1411, 1428, 1437, 1443, 1447, 1475, 1484, 1486, 1491, 1505, 1508, 1512, 1516, 1520, 1527, 1542, 1558, 1757, 2953, 2969, 3039, 3058, 3058, 3066, 3069, 3081, 3085, 3085, 3117, 3123, 3130, 3134, 3135, 3140, 3250, 3268, 3271, 3622, 3830
Zero-point energy: 212.0 kcal/mol
Entropy at 298.15 K (vibrations below 60 cm^-1 counted as 60): 629.9 J/(mol K)
Rotational constants (GHz): 0.718, 0.138, 0.126

40
C13H21N3O2S
H 5.128 -0.053 1.153
S -1.963 -0.135 1.197
H 2.337 -2.185 -0.141
C -5.356 -1.588 -2.508
C -4.705 0.617 -1.530
C 4.292 -2.148 0.857
N -4.564 -0.748 -1.649
H 4.666 -2.422 1.842
C 4.361 -0.621 0.633
N 2.456 1.794 0.475
H 1.580 2.453 2.306
N 0.624 0.250 0.995
C 2.556 2.363 1.807
H 0.639 2.806 0.001
H 1.898 0.143 -0.599
C 1.659 2.658 -0.382
H -3.383 -2.227 -0.664
H 2.981 3.362 1.728
H 0.505 0.138 1.987
O -0.480 0.232 -0.998
H 2.904 -0.358 2.233
C 2.750 -2.034 0.857
H 2.143 3.631 -0.452
O -6.392 -2.253 -1.833
C 2.913 -0.526 1.153
H -3.707 2.071 -0.231
C -3.639 -1.186 -0.747
H 4.396 -0.371 -0.427
H -6.969 -1.593 -1.440
C -3.174 -0.094 -0.054
H -4.726 -2.368 -2.926
H -5.734 -0.958 -3.314
H 2.190 -2.637 1.568
C -0.476 0.150 0.207
H 4.751 -2.792 0.112
C -3.854 1.055 -0.551
H 1.585 2.225 -1.376
H 3.218 1.767 2.431
H -5.382 1.154 -2.170
C 1.974 0.428 0.451

## C=Cc1ccc2cccc(C=O)c2c1, C13H10O

Vibrational wavenumbers, cm⁻¹: 47, 74, 132, 156, 156, 234, 245, 300, 337, 403, 413, 464, 480, 514, 539, 562, 610, 657, 708, 723, 738, 766, 805, 848, 890, 917, 924, 934, 944, 981, 995, 1018, 1020, 1043, 1072, 1094, 1171, 1189, 1218, 1240, 1261, 1298, 1331, 1364, 1406, 1412, 1438, 1456, 1483, 1497, 1551, 1620, 1637, 1667, 1681, 1747, 2920, 3156, 3164, 3172, 3177, 3180, 3203, 3207, 3229, 3248
Zero-point energy: 118.8 kcal/mol
Entropy at 298.15 K (vibrations below 60 cm^-1 counted as 60): 438.9 J/(mol K)
Rotational constants (GHz): 1.148, 0.550, 0.372

24
C13H10O
H -1.916 -0.583 0.387
C -1.208 -2.670 -1.195
C -1.995 1.641 1.810
H -2.878 1.015 1.768
O -2.275 -2.475 -0.655
H 3.128 -1.949 -2.455
H -2.942 3.049 3.050
C 0.087 -0.588 -0.401
C -0.006 -1.814 -1.134
C 2.294 -1.566 -1.886
H -1.061 -3.573 -1.815
H 0.508 2.760 1.541
H 2.380 1.865 0.245
H 3.331 0.170 -1.202
C 1.318 0.119 -0.440
C -2.041 2.769 2.525
C 1.438 1.335 0.279
C 2.405 -0.390 -1.189
C 1.080 -2.273 -1.851
H -1.197 3.439 2.609
C -0.980 -0.048 0.357
C -0.846 1.138 1.049
H 0.986 -3.203 -2.398
C 0.390 1.832 1.002

## N#Cc1ccc(Cc2cccc(C3CC3)c2)cc1, C17H15N

Vibrational wavenumbers, cm⁻¹: 9, 15, 38, 63, 89, 132, 152, 160, 217, 253, 290, 330, 347, 392, 407, 422, 444, 479, 542, 546, 548, 568, 625, 656, 699, 712, 727, 753, 792, 798, 831, 832, 856, 857, 885, 899, 912, 937, 942, 964, 979, 991, 992, 1016, 1041, 1052, 1076, 1086, 1110, 1127, 1132, 1176, 1185, 1197, 1199, 1207, 1218, 1226, 1231, 1259, 1291, 1322, 1343, 1348, 1362, 1417, 1443, 1473, 1476, 1487, 1511, 1535, 1546, 1612, 1636, 1656, 1660, 2280, 3038, 3082, 3144, 3147, 3154, 3170, 3173, 3179, 3181, 3182, 3199, 3208, 3208, 3231, 3244
Zero-point energy: 169.5 kcal/mol
Entropy at 298.15 K (vibrations below 60 cm^-1 counted as 60): 521.9 J/(mol K)
Rotational constants (GHz): 0.681, 0.233, 0.199

33
C17H15N
C 1.174 0.452 -0.176
C 2.486 -1.393 0.626
H -0.157 4.125 1.060
C 1.885 1.343 0.627
H 0.366 0.816 -0.801
H -0.605 -2.122 1.331
H -0.595 2.521 0.318
C -3.101 -1.390 -1.526
C -1.307 -1.930 0.529
N -6.098 -1.397 0.289
C -3.563 -1.572 -0.224
H -3.802 -1.177 -2.320
H 2.719 -2.450 0.627
H -3.026 -1.981 1.815
C 1.578 2.794 0.647
C -2.660 -1.844 0.807
C 0.160 3.278 0.472
C -1.740 -1.482 -1.790
C 1.160 3.505 -0.617
H 1.528 4.507 -0.772
C 0.651 -1.844 -1.053
H 0.988 -2.869 -0.887
H -1.382 -1.339 -2.801
C -0.829 -1.753 -0.772
C 3.205 -0.517 1.434
H 2.192 3.368 1.328
H 0.827 -1.621 -2.107
H 1.083 2.901 -1.509
C 2.906 0.838 1.435
C -4.966 -1.475 0.059
H 3.996 -0.895 2.066
H 3.463 1.514 2.070
C 1.462 -0.911 -0.185

## CS(=O)(=O)[C@]1(C(F)(F)F)C[C@H](C(F)(F)F)c2ccnc(Cl)c2[C@H]1F, C12H9ClF7NO2S

Vibrational wavenumbers, cm⁻¹: 40, 50, 55, 68, 79, 88, 116, 126, 148, 167, 173, 198, 216, 221, 239, 249, 251, 271, 289, 306, 317, 319, 336, 364, 394, 433, 436, 452, 482, 516, 520, 534, 555, 562, 570, 596, 633, 644, 676, 700, 747, 773, 797, 812, 835, 855, 869, 884, 958, 969, 978, 992, 995, 1038, 1055, 1090, 1111, 1154, 1162, 1190, 1202, 1206, 1222, 1226, 1236, 1248, 1271, 1291, 1310, 1313, 1331, 1356, 1361, 1376, 1389, 1393, 1418, 1452, 1457, 1465, 1502, 1507, 1607, 1638, 3067, 3073, 3084, 3136, 3142, 3168, 3191, 3194, 3238
Zero-point energy: 134.0 kcal/mol
Entropy at 298.15 K (vibrations below 60 cm^-1 counted as 60): 631.6 J/(mol K)
Rotational constants (GHz): 0.247, 0.224, 0.154

33
C12H9ClF7NO2S
H -3.832 -1.636 1.585
F 1.382 -2.783 0.188
C -0.529 -0.722 -1.019
O -2.252 0.524 0.846
C 2.919 1.130 0.666
S -1.762 -0.693 1.423
C -1.167 1.513 -2.060
Cl -2.637 0.834 -2.674
H 2.197 -0.354 -0.612
C 1.752 0.423 0.013
C 1.117 2.646 -1.146
F 2.528 2.127 1.468
F -0.673 -3.337 -0.167
H 1.458 -0.827 1.771
F 3.754 1.647 -0.242
F 3.628 0.276 1.411
C -2.927 -1.971 1.082
H 2.004 3.160 -0.813
C -0.301 0.726 -1.303
O -1.424 -0.744 2.809
C 0.128 -2.567 0.576
N -0.954 2.777 -2.360
H 0.328 4.365 -2.161
H -2.580 -2.908 1.503
C 0.175 3.326 -1.904
C -0.244 -1.083 0.459
C 0.877 1.312 -0.838
H -3.101 -2.046 0.012
F 0.350 -1.452 -1.822
C 0.867 -0.219 1.090
H 0.420 0.580 1.681
H -1.533 -1.025 -1.304
F 0.030 -2.997 1.836

## Nc1ccc(COC(=O)OCC2CC2)cc1, C12H15NO3

Vibrational wavenumbers, cm⁻¹: 15, 26, 41, 69, 78, 106, 128, 201, 226, 257, 288, 297, 341, 359, 378, 406, 417, 450, 494, 550, 611, 631, 652, 694, 733, 780, 791, 809, 815, 830, 840, 853, 866, 905, 942, 952, 959, 975, 987, 1012, 1035, 1042, 1056, 1087, 1099, 1135, 1139, 1145, 1199, 1205, 1223, 1230, 1251, 1289, 1302, 1312, 1322, 1352, 1361, 1386, 1414, 1446, 1475, 1477, 1497, 1500, 1521, 1562, 1635, 1657, 1675, 1786, 3080, 3089, 3137, 3147, 3148, 3156, 3168, 3172, 3176, 3185, 3200, 3235, 3252, 3570, 3674
Zero-point energy: 161.5 kcal/mol
Entropy at 298.15 K (vibrations below 60 cm^-1 counted as 60): 517.8 J/(mol K)
Rotational constants (GHz): 0.795, 0.316, 0.256

31
C12H15NO3
H -3.025 0.693 0.452
H -0.638 0.923 3.310
H 1.347 -3.421 -0.546
N 2.351 3.670 1.236
C 1.249 -1.626 -1.831
C 0.788 2.235 2.410
H -1.255 -2.734 -2.031
C 1.347 -2.858 -2.685
C 0.386 2.807 0.109
H 0.506 -0.888 -2.094
H -0.955 -4.232 -1.120
H -2.882 0.511 2.216
C -0.723 -3.172 -1.190
H 2.367 4.403 0.548
O -1.991 -0.951 1.179
C 0.748 -2.942 -1.308
H 0.675 3.332 -0.792
C 1.171 2.925 1.257
O -1.234 -2.610 0.037
H 2.159 -1.235 -1.403
C -1.678 -1.359 -0.050
C -0.754 2.015 0.116
H 0.673 -2.936 -3.526
H 2.647 4.005 2.138
C -0.355 1.451 2.408
H 2.319 -3.301 -2.838
H -1.344 1.915 -0.785
C -1.142 1.327 1.264
O -1.797 -0.710 -1.059
C -2.352 0.448 1.270
H 1.391 2.316 3.306